Conformers, computed (gas phase, atoms numbered as in the SMILES, hydrogens last, ±0.4 kJ/mol)

C=C[C@H](C[C@H](C=C)C(C)=O)OC(C)=O:

conformer,shape,energy above the lowest (kJ/mol)
1,C1-C2-C3-C4 -130°; C2-C3-C4-C5 178°; C3-C4-C5-C6 -65°; C4-C5-C6-C7 120°; C4-C5-C8-C9 -157°,0.00
2,C1-C2-C3-C4 -116°; C2-C3-C4-C5 167°; C3-C4-C5-C6 -160°; C4-C5-C6-C7 -100°; C4-C5-C8-C9 -157°,0.22
3,C1-C2-C3-C4 -127°; C2-C3-C4-C5 60°; C3-C4-C5-C6 -179°; C4-C5-C6-C7 125°; C4-C5-C8-C9 -149°,1.02
4,C1-C2-C3-C4 114°; C2-C3-C4-C5 177°; C3-C4-C5-C6 -62°; C4-C5-C6-C7 121°; C4-C5-C8-C9 -154°,1.24
5,C1-C2-C3-C4 -127°; C2-C3-C4-C5 59°; C3-C4-C5-C6 -174°; C4-C5-C6-C7 -103°; C4-C5-C8-C9 -153°,4.54

C=C[C@@H](C[C@H](C=C)C(C)=O)OC(F)(F)F:

conformer,shape,energy above the lowest (kJ/mol)
1,C1-C2-C3-C4 114°; C2-C3-C4-C5 -180°; C3-C4-C5-C6 -177°; C4-C5-C6-C7 123°; C4-C5-C8-C9 -159°,0.00
2,C1-C2-C3-C4 115°; C2-C3-C4-C5 -179°; C3-C4-C5-C6 -173°; C4-C5-C6-C7 -101°; C4-C5-C8-C9 -159°,3.09
3,C1-C2-C3-C4 119°; C2-C3-C4-C5 -64°; C3-C4-C5-C6 -64°; C4-C5-C6-C7 125°; C4-C5-C8-C9 -160°,7.65
4,C1-C2-C3-C4 12°; C2-C3-C4-C5 70°; C3-C4-C5-C6 -158°; C4-C5-C6-C7 123°; C4-C5-C8-C9 -139°,10.66
5,C1-C2-C3-C4 111°; C2-C3-C4-C5 173°; C3-C4-C5-C6 48°; C4-C5-C6-C7 111°; C4-C5-C8-C9 136°,12.55

C=C[C@H](C[C@H](C=C)C(C)=O)OC(F)(F)F:

conformer,shape,energy above the lowest (kJ/mol)
1,C1-C2-C3-C4 -115°; C2-C3-C4-C5 174°; C3-C4-C5-C6 -70°; C4-C5-C6-C7 121°; C4-C5-C8-C9 -155°,0.00
2,C1-C2-C3-C4 -6°; C2-C3-C4-C5 174°; C3-C4-C5-C6 -71°; C4-C5-C6-C7 124°; C4-C5-C8-C9 -156°,3.26
3,C1-C2-C3-C4 114°; C2-C3-C4-C5 -177°; C3-C4-C5-C6 -158°; C4-C5-C6-C7 125°; C4-C5-C8-C9 -143°,4.94
4,C1-C2-C3-C4 122°; C2-C3-C4-C5 -58°; C3-C4-C5-C6 -160°; C4-C5-C6-C7 -18°; C4-C5-C8-C9 -152°,5.81
5,C1-C2-C3-C4 -117°; C2-C3-C4-C5 178°; C3-C4-C5-C6 -63°; C4-C5-C6-C7 -43°; C4-C5-C8-C9 -163°,6.69

C=C[C@@H](C[C@H](C=C)C(C)C)B(O)O:

conformer,shape,energy above the lowest (kJ/mol)
1,C1-C2-C3-C4 136°; C2-C3-C4-C5 -62°; C3-C4-C5-C6 -58°; C4-C5-C6-C7 115°; C4-C5-C8-C9 -54°,0.00
2,C1-C2-C3-C4 123°; C2-C3-C4-C5 -166°; C3-C4-C5-C6 -64°; C4-C5-C6-C7 119°; C4-C5-C8-C9 66°,7.57
3,C1-C2-C3-C4 -19°; C2-C3-C4-C5 -68°; C3-C4-C5-C6 -60°; C4-C5-C6-C7 115°; C4-C5-C8-C9 -58°,12.80
4,C1-C2-C3-C4 124°; C2-C3-C4-C5 176°; C3-C4-C5-C6 -180°; C4-C5-C6-C7 117°; C4-C5-C8-C9 -177°,21.32
5,C1-C2-C3-C4 123°; C2-C3-C4-C5 -64°; C3-C4-C5-C6 -65°; C4-C5-C6-C7 -24°; C4-C5-C8-C9 -62°,28.37

C=C[C@@H](C[C@H](C=C)C(C)C)C(=C)C:

conformer,shape,energy above the lowest (kJ/mol)
1,C1-C2-C3-C4 121°; C2-C3-C4-C5 -67°; C3-C4-C5-C6 -67°; C4-C5-C6-C7 121°; C4-C5-C8-C9 64°,0.00
2,C1-C2-C3-C4 123°; C2-C3-C4-C5 -63°; C3-C4-C5-C6 -68°; C4-C5-C6-C7 120°; C4-C5-C8-C9 63°,1.16
3,C1-C2-C3-C4 121°; C2-C3-C4-C5 -178°; C3-C4-C5-C6 177°; C4-C5-C6-C7 118°; C4-C5-C8-C9 59°,1.72
4,C1-C2-C3-C4 123°; C2-C3-C4-C5 -65°; C3-C4-C5-C6 -66°; C4-C5-C6-C7 123°; C4-C5-C8-C9 -69°,2.27
5,C1-C2-C3-C4 121°; C2-C3-C4-C5 -68°; C3-C4-C5-C6 -69°; C4-C5-C6-C7 121°; C4-C5-C8-C9 -71°,3.93

C=C[C@H](C[C@H](C=C)C(=C)C)C(C)C:

conformer,shape,energy above the lowest (kJ/mol)
1,C1-C2-C3-C4 -121°; C2-C3-C4-C5 67°; C3-C4-C5-C6 -177°; C4-C5-C6-C7 -4°; C4-C5-C8-C9 -125°,0.00
2,C1-C2-C3-C4 -117°; C2-C3-C4-C5 62°; C3-C4-C5-C6 -178°; C4-C5-C6-C7 119°; C4-C5-C8-C9 -125°,1.95
3,C1-C2-C3-C4 -115°; C2-C3-C4-C5 55°; C3-C4-C5-C6 -176°; C4-C5-C6-C7 120°; C4-C5-C8-C9 27°,2.38
4,C1-C2-C3-C4 -121°; C2-C3-C4-C5 67°; C3-C4-C5-C6 -174°; C4-C5-C6-C7 -139°; C4-C5-C8-C9 -129°,3.05
5,C1-C2-C3-C4 10°; C2-C3-C4-C5 73°; C3-C4-C5-C6 -169°; C4-C5-C6-C7 122°; C4-C5-C8-C9 25°,6.45